Computed positions (Å), displacements from the relaxed shape (Å), forces (eV/Å, ±0.009) and work on the way back, half of force times distance (eV), distorted molecules. Atoms in the order of the SMILES, hydrogens last

# N#CC/C(O)=C/C(F)(F)F

atom x y z dx dy dz Fx Fy Fz work
N1 3.337 -0.397 -0.186 0.033 0.002 -0.012 -1.001 0.885 -0.069 0.015
C2 2.443 0.349 -0.261 0.026 0.013 0.000 0.483 -0.636 0.000 -0.002
C3 1.291 1.268 -0.366 0.002 0.015 0.004 0.810 -0.050 -0.369 0.000
C4 -0.035 0.631 -0.142 0.012 0.023 -0.017 0.100 -3.404 1.027 0.047
O5 -0.989 1.533 -0.232 0.017 -0.014 0.006 0.704 1.638 -0.458 0.007
C6 -0.199 -0.717 0.167 0.001 -0.026 0.012 1.188 2.822 -0.748 0.041
C7 -1.470 -1.380 0.412 0.014 0.005 0.001 -0.307 -0.983 0.139 0.005
F8 -1.540 -1.914 1.644 -0.014 0.008 0.011 0.182 -0.237 -0.292 0.004
F9 -2.525 -0.564 0.338 0.033 -0.002 0.020 -0.502 0.433 -0.334 0.012
F10 -1.677 -2.380 -0.481 0.017 -0.001 -0.025 -0.037 0.372 0.579 0.008
H11 1.433 2.073 0.362 0.016 0.007 0.017 -0.103 -0.020 -0.186 0.002
H12 1.284 1.706 -1.379 0.001 0.004 -0.016 0.084 -0.018 0.424 0.003
H13 -1.825 1.145 -0.096 0.044 -0.003 -0.010 -1.557 -0.706 0.264 0.035
H14 0.688 -1.328 0.215 0.016 -0.004 0.004 -0.044 -0.098 0.022 0.000

Sum of the work: 0.177 eV. Energy above the relaxed shape: 0.180 eV

# C[C@H](CN)C1CC1

atom x y z dx dy dz Fx Fy Fz work
C1 -0.670 0.450 -1.824 0.049 -0.053 0.020 -3.627 3.034 -0.231 0.172
C2 -0.542 0.300 -0.375 -0.024 0.045 -0.020 0.163 -5.069 1.163 0.128
C3 -0.442 1.498 0.363 -0.005 -0.083 -0.027 -1.848 6.027 1.633 0.268
N4 -0.470 1.341 1.847 -0.076 -0.039 0.011 0.977 -0.249 -0.397 0.034
C5 0.676 -0.643 -0.066 -0.034 -0.055 0.052 0.471 2.594 -2.012 0.132
C6 0.650 -2.111 -0.319 0.017 -0.039 0.019 -2.040 0.988 0.289 0.034
C7 0.807 -1.569 1.028 0.029 -0.042 -0.028 0.674 -0.359 2.996 0.025
H8 -0.791 -0.427 -2.360 0.006 0.011 0.028 0.205 -1.800 -0.882 0.022
H9 0.111 1.055 -2.164 -0.015 -0.002 0.094 1.359 0.708 -1.000 0.058
H10 -1.669 1.067 -2.063 -0.046 -0.015 -0.031 2.025 -1.117 0.487 0.046
H11 -1.406 -0.238 0.038 -0.025 0.054 -0.002 -0.133 -0.064 -0.173 0.000
H12 -1.338 2.245 0.117 -0.011 0.076 -0.044 1.265 -1.770 0.394 0.083
H13 0.361 2.160 0.016 -0.064 0.019 0.016 0.601 -0.422 0.064 0.023
H14 0.410 0.878 2.077 -0.035 0.005 -0.010 -0.274 -0.246 0.110 -0.004
H15 -0.351 2.235 2.331 0.002 -0.036 0.019 -0.370 -0.119 -0.586 0.004
H16 1.581 -0.120 -0.362 -0.062 -0.004 0.047 0.182 -0.177 -0.107 0.008
H17 -0.300 -2.484 -0.592 0.029 -0.008 0.025 -0.739 -0.533 -0.229 0.011
H18 1.456 -2.542 -0.761 -0.026 0.030 0.016 2.087 -1.173 -1.183 0.054
H19 1.767 -1.723 1.547 0.040 -0.059 -0.007 -0.453 0.305 -0.499 0.016
H20 0.001 -1.524 1.730 0.088 0.042 0.029 -0.524 -0.559 0.164 0.032

Sum of the work: 1.144 eV. Energy above the relaxed shape: 1.148 eV